Conformers of C[C@H]1CCC[C@]1(F)[C@H](O)c1cnn[nH]1, calculated (isolated molecules, atoms numbered as in the SMILES, hydrogens last, from a machine-learned potential, ±0.4 kJ/mol)

| conformer | shape | relative energy (kJ/mol) |
| --- | --- | --- |
| 1 | C5-C6-C8-O9 60°; C6-C8-O9-H26 49°; C6-C8-C10-C11 -74° | 0.00 |
| 2 | C5-C6-C8-O9 65°; C6-C8-O9-H26 46°; C6-C8-C10-C11 -73° | 0.28 |
| 3 | C5-C6-C8-O9 -57°; C6-C8-O9-H26 175°; C6-C8-C10-C11 114° | 5.87 |
| 4 | C5-C6-C8-O9 179°; C6-C8-O9-H26 -57°; C6-C8-C10-C11 -135° | 7.54 |